## Interaction energies, computed (gas phase, molecules kept rigid in the shapes that they have in contact, zero with the same shapes far apart, from a machine-learned potential, ±0.004 eV)

### C[C@@H](Br)C(N)=O and chlorobenzene (Clc1ccccc1), Br···C

distance (Å),interaction energy (eV)
3.56,-0.111
3.76,-0.205
3.96,-0.226
4.16,-0.214
4.36,-0.188
4.66,-0.145
4.96,-0.108
5.46,-0.066
5.96,-0.041
6.96,-0.018
7.96,-0.009
9.96,-0.003

### C=C(C)P(C)C and chlorobenzene (Clc1ccccc1), P···C

distance (Å),interaction energy (eV)
3.27,-0.110
3.47,-0.199
3.67,-0.220
3.87,-0.208
4.07,-0.184
4.37,-0.142
4.67,-0.107
5.17,-0.064
5.67,-0.039
6.67,-0.017
7.67,-0.009
9.67,-0.003